Enthalpies of homolysis of C#COCCC1COc2cc(CN)c(N)nc2C1 (computed, gas phase, 298.15 K, ±3 kJ/mol):

{"bond": "C-O", "radicals_formed": "[C]#C + NCc1cc2c(nc1N)CC(CC[O])CO2", "enthalpy_of_homolysis_kj_per_mol": 478}
{"bond": "C-O", "radicals_formed": "C#C[O] + [CH2]CC1COc2cc(CN)c(N)nc2C1", "enthalpy_of_homolysis_kj_per_mol": 223}
{"bond": "C-C", "radicals_formed": "C#CO[CH2] + [CH2]C1COc2cc(CN)c(N)nc2C1", "enthalpy_of_homolysis_kj_per_mol": 381}
{"bond": "C-C", "radicals_formed": "C#COC[CH2] + NCc1cc2c(nc1N)C[CH]CO2", "enthalpy_of_homolysis_kj_per_mol": 381}
{"bond": "C-C", "radicals_formed": "C#COCCC1COc2c[c]c(N)nc2C1 + [CH2]N", "enthalpy_of_homolysis_kj_per_mol": 413}
{"bond": "C-N", "radicals_formed": "C#COCCC1COc2cc([CH2])c(N)nc2C1 + [NH2] (amino radical)", "enthalpy_of_homolysis_kj_per_mol": 314}
{"bond": "C-N", "radicals_formed": "C#COCCC1COc2cc(CN)[c]nc2C1 + [NH2] (amino radical)", "enthalpy_of_homolysis_kj_per_mol": 447}
{"bond": "C-H", "radicals_formed": "[C]#COCCC1COc2cc(CN)c(N)nc2C1 + [H] (hydrogen atom)", "enthalpy_of_homolysis_kj_per_mol": 521}
{"bond": "C-H", "radicals_formed": "C#CO[CH]CC1COc2cc(CN)c(N)nc2C1 + [H] (hydrogen atom)", "enthalpy_of_homolysis_kj_per_mol": 412}
{"bond": "C-H", "radicals_formed": "C#COC[CH]C1COc2cc(CN)c(N)nc2C1 + [H] (hydrogen atom)", "enthalpy_of_homolysis_kj_per_mol": 417}
{"bond": "C-H", "radicals_formed": "C#COCC[C]1COc2cc(CN)c(N)nc2C1 + [H] (hydrogen atom)", "enthalpy_of_homolysis_kj_per_mol": 409}
{"bond": "C-H", "radicals_formed": "C#COCCC1[CH]Oc2cc(CN)c(N)nc2C1 + [H] (hydrogen atom)", "enthalpy_of_homolysis_kj_per_mol": 401}
{"bond": "C-H", "radicals_formed": "C#COCCC1COc2[c]c(CN)c(N)nc2C1 + [H] (hydrogen atom)", "enthalpy_of_homolysis_kj_per_mol": 477}
{"bond": "C-H", "radicals_formed": "C#COCCC1COc2cc([CH]N)c(N)nc2C1 + [H] (hydrogen atom)", "enthalpy_of_homolysis_kj_per_mol": 352}
{"bond": "N-H", "radicals_formed": "C#COCCC1COc2cc(C[NH])c(N)nc2C1 + [H] (hydrogen atom)", "enthalpy_of_homolysis_kj_per_mol": 427}
{"bond": "N-H", "radicals_formed": "C#COCCC1COc2cc(CN)c([NH])nc2C1 + [H] (hydrogen atom)", "enthalpy_of_homolysis_kj_per_mol": 387}
{"bond": "C-H", "radicals_formed": "C#COCCC1[CH]c2nc(N)c(CN)cc2OC1 + [H] (hydrogen atom)", "enthalpy_of_homolysis_kj_per_mol": 358}